Reaction enthalpies from bond strengths (calculated, gas phase, 298.15 K, bond dissociation enthalpies in kJ/mol, ±2 kJ/mol)

OCCc1c[nH]c(Cl)n1 + chlorine, ClCl → hydrogen chloride, Cl + OCCc1nc(Cl)[nH]c1Cl: ΔH -107.9 kJ/mol
  broken: H-C in OCCc1c[nH]c(Cl)n1 506.3, Cl-Cl in chlorine, ClCl 242.0
  formed: H-Cl in hydrogen chloride, Cl 431.1, C-Cl in OCCc1nc(Cl)[nH]c1Cl 425.1

CC(C[N+](=O)[O-])N(C)C + chlorine, ClCl → CC(C[N+](=O)[O-])N(C)CCl + hydrogen chloride, Cl: ΔH -145.0 kJ/mol
  broken: C-H in CC(C[N+](=O)[O-])N(C)C 385.8, Cl-Cl in chlorine, ClCl 242.0
  formed: C-Cl in CC(C[N+](=O)[O-])N(C)CCl 341.7, H-Cl in hydrogen chloride, Cl 431.1